**Conformers of O=C1N[C@@H](c2ccc(C(F)(F)F)cc2)[C@@H]1CF, computed (isolated molecules, atoms numbered as in the SMILES, hydrogens last, ±0.004 eV)**

conformer: shape, ΔE (eV)
1: N3-C4-C5-C6 27°; C7-C8-C9-F10 90°; C4-C15-C16-F17 -45°, 0.000
2: N3-C4-C5-C6 17°; C7-C8-C9-F10 101°; C4-C15-C16-F17 72°, 0.008
3: N3-C4-C5-C6 -151°; C7-C8-C9-F10 87°; C4-C15-C16-F17 -179°, 0.118
4: N3-C4-C5-C6 -151°; C7-C8-C9-F10 47°; C4-C15-C16-F17 -179°, 0.120